# Computed geometry (gas phase, Å, at the energy minimum)

37
C10H17N5O4S
O 4.72 -1.28 1.42
H 0.85 2.02 -0.01
H -1.35 -2.20 -0.31
O 1.51 -0.12 -1.19
N 4.87 0.05 -2.97
S 3.68 -1.36 0.45
H -1.35 2.67 -0.44
C 2.32 -0.37 1.00
C -3.34 -1.33 -0.41
H 0.91 -0.50 -1.84
H -1.24 0.19 -1.06
H -4.32 -0.37 1.24
H -2.26 0.75 1.72
C -1.29 -0.04 0.01
H -1.97 -1.64 1.25
H -1.48 3.02 1.28
H 0.83 -1.59 0.09
N -3.42 1.09 -0.02
C -1.25 2.25 0.55
N -0.01 0.19 0.67
H -5.11 -0.10 -0.32
H 2.68 0.66 1.02
N 4.56 0.82 -0.95
O 3.20 -2.61 -0.04
C 0.17 1.66 0.76
C 1.09 -0.54 0.12
C -4.14 -0.17 0.17
H -3.98 1.86 0.34
H -3.87 -2.26 -0.23
C -2.15 1.03 0.66
H -3.26 -1.20 -1.49
N 4.94 1.07 -2.26
O 4.40 -1.01 -2.14
H 0.58 1.92 1.73
C 4.25 -0.43 -0.97
H 2.13 -0.71 2.01
C -1.92 -1.41 0.18

Structure: O=S(=O)(C[C@H](O)N1CC[C@H]2NCCC[C@@H]21)c1nnno1

37
C10H17N5O4S
H 1.92 0.79 -0.73
S -2.49 1.20 -2.60
O -4.18 2.27 -0.78
O -2.03 0.03 0.10
H -1.10 -2.61 0.69
H 4.02 -0.01 0.78
C -0.22 -2.55 0.04
C 3.35 0.08 1.64
N -2.97 3.69 0.30
H 0.17 -0.41 1.46
H -1.86 -1.37 -1.41
N -0.04 -1.19 -0.49
O -3.50 0.20 -2.71
C 1.85 -1.54 0.76
C 1.06 -2.84 0.86
H -0.40 1.31 -1.59
O -2.17 2.06 -3.69
C -2.96 2.27 -1.24
N -4.14 3.25 0.26
N -2.16 3.11 -0.65
H 2.45 -1.56 -0.16
H 3.96 0.32 2.51
C -1.26 -0.59 -0.93
C 1.37 0.85 0.22
N 2.75 -1.24 1.85
C -0.99 0.49 -1.97
H -0.51 0.06 -2.85
H 2.86 2.12 1.14
H 1.75 1.37 2.27
H -2.55 -0.64 0.55
C 2.33 1.19 1.37
H 0.81 -3.03 1.91
H 1.62 -3.70 0.49
H 2.23 -1.24 2.72
H -0.36 -3.25 -0.78
H 0.62 1.63 0.14
C 0.76 -0.50 0.53

Structure: O=S(=O)(C[C@H](O)N1CC[C@@H]2NCCC[C@H]21)c1nnno1

35
C13H13N7O2
H 2.27 4.94 -1.59
C 0.92 -4.04 1.61
N 0.18 1.26 -0.65
C 0.88 -1.86 0.66
N -0.53 -6.11 2.99
N -1.85 4.01 -1.88
C -0.53 -1.88 0.75
H -1.08 -6.79 3.48
N 1.31 -0.66 0.11
H 1.08 1.64 -0.98
H 3.25 2.66 -1.39
H 2.34 2.80 -2.73
C -0.74 3.32 -1.44
H 1.86 4.05 -0.13
O -2.44 -5.34 2.07
N 2.30 2.79 -1.72
C -0.95 1.97 -0.91
H -1.86 -0.28 0.10
H 0.34 -5.84 3.41
C -1.23 -2.96 1.26
H 1.48 -4.91 1.91
H 2.69 -2.96 1.01
H -2.12 5.97 -2.66
O -2.09 1.55 -0.73
N -0.94 -0.66 0.24
H -2.31 -2.99 1.33
N -0.14 5.39 -2.11
H -2.78 3.62 -1.87
C -0.48 -4.05 1.70
C 0.31 4.21 -1.59
C -1.44 5.23 -2.27
C 1.75 4.06 -1.22
C -1.25 -5.20 2.26
C 1.61 -2.96 1.09
C 0.19 -0.00 -0.11

Structure: NCc1nc[nH]c1C(=O)Nc1nc2ccc(C(N)=O)cc2[nH]1

21
C7H9NO3S
N -0.85 -2.82 1.84
C 0.17 1.05 -1.78
C -2.23 0.60 0.10
S -0.99 1.78 0.63
H 0.39 -1.02 -2.13
O -1.29 3.07 -0.03
H -0.02 0.02 -3.60
C 0.43 1.06 -0.32
H 1.27 1.71 -0.06
H -0.05 2.02 -2.20
H -3.15 0.90 0.59
O 2.25 0.49 1.60
O 0.65 -0.25 0.18
H 2.05 -1.82 2.65
C 1.56 -1.81 1.68
C 1.54 -0.38 1.18
C 0.22 -2.39 1.77
C 0.18 -0.05 -2.54
H -1.94 -0.40 0.44
H -2.33 0.64 -0.98
H 2.16 -2.41 0.99

Structure: C=C[C@H](OC(=O)CC#N)[S@](C)=O

21
C6H12N2O
H 1.25 0.79 -2.22
H 0.95 1.73 2.38
C 0.25 0.62 -0.63
H 0.91 -2.62 -1.70
N 0.10 0.86 0.71
H -1.77 1.80 1.09
C 1.02 1.81 1.30
H -1.77 0.01 -1.17
H -1.82 0.02 0.99
N 1.24 1.13 -1.27
C -0.67 -1.71 -0.58
H 0.61 -3.35 -0.10
H 0.79 2.84 1.00
H 1.44 -1.78 -0.25
H -0.50 -0.46 -2.30
O -1.63 -2.20 -0.03
C -0.75 -0.35 -1.24
H 2.03 1.59 0.97
C -1.23 0.87 1.31
H -1.11 0.80 2.39
C 0.66 -2.42 -0.65

Structure: CC(=O)CC(=N)N(C)C

16
C5H9NO
C -0.05 2.06 0.03
O 1.64 0.33 0.24
H -0.00 -0.05 -1.71
C -0.68 -2.23 0.81
C 0.24 0.60 0.31
H 0.31 2.34 -0.96
H -0.14 0.32 1.30
H 2.08 0.85 0.92
H -1.47 -0.13 -0.74
H 0.96 -1.96 -0.44
N -1.14 -2.54 1.83
H 0.44 2.69 0.77
C -0.40 -0.31 -0.73
C -0.12 -1.79 -0.47
H -1.12 2.25 0.08
H -0.54 -2.41 -1.26

Structure: C[C@H](O)CCC#N